Geometry (calculated, isolated molecules, Å, at the energy minimum):

CCN(c1nnn[nH]1)[C@]1(C#N)CCC[C@H]2CCCN[C@@H]21, C13H21N7:

41
C13H21N7
C 0.3562 -3.2694 2.3065
C 0.7264 -2.4371 1.0904
N -0.3249 -1.4804 0.7144
C -1.1565 -1.8598 -0.2896
N -1.7641 -1.1030 -1.1886
N -2.4759 -1.9601 -1.9771
N -2.3155 -3.1769 -1.6153
N -1.4833 -3.1432 -0.5447
C -0.1550 -0.0514 1.0216
C 0.6020 0.0043 2.2887
N 1.1804 0.0975 3.2859
C -1.5128 0.6181 1.3127
C -1.3264 2.1133 1.5313
C -0.7968 2.8086 0.2641
C -0.1834 1.8356 -0.7452
C 0.6882 2.5820 -1.7542
C 1.3959 1.6308 -2.7107
C 2.1689 0.5790 -1.9242
N 1.3224 -0.1530 -0.9788
C 0.6653 0.7646 -0.0544
H 0.2204 -2.6325 3.1778
H -0.5704 -3.8230 2.1492
H 1.1481 -3.9851 2.5248
H 1.6401 -1.8774 1.2700
H 0.9334 -3.0694 0.2257
H -1.2382 -3.9880 -0.0620
H -2.1726 0.4396 0.4675
H -1.9468 0.1412 2.1915
H -0.6368 2.2676 2.3633
H -2.2763 2.5486 1.8378
H -0.0447 3.5502 0.5433
H -1.5994 3.3560 -0.2321
H -0.9799 1.3169 -1.2854
H 0.0770 3.3023 -2.3019
H 1.4392 3.1596 -1.2036
H 0.6596 1.1291 -3.3447
H 2.0703 2.1803 -3.3700
H 2.6340 -0.1456 -2.5920
H 2.9698 1.0551 -1.3521
H 0.5949 -0.6104 -1.5210
H 1.4671 1.2855 0.4812

Rotational constants (GHz): 0.440, 0.329, 0.267

CCN(c1nnn[nH]1)[C@]1(C#N)CCC[C@@H]2CCCN[C@H]21, C13H21N7:

41
C13H21N7
C 3.9469 0.5388 -1.4713
C 2.8052 1.1707 -0.7000
N 1.7350 0.1877 -0.4556
C 2.1201 -0.8150 0.4248
N 3.0115 -0.7522 1.3928
N 3.0793 -2.0105 1.9070
N 2.2659 -2.8078 1.2961
N 1.6721 -2.0751 0.3447
C 0.3965 0.7725 -0.2203
C 0.0263 1.4585 -1.4793
N -0.3018 1.9841 -2.4561
C 0.4035 1.7877 0.9379
C -0.9604 2.4186 1.1822
C -2.0151 1.3494 1.4193
C -2.0632 0.3554 0.2661
C -3.1157 -0.7233 0.4998
C -3.1211 -1.7412 -0.6306
C -1.7299 -2.3355 -0.7880
N -0.6768 -1.3342 -0.9815
C -0.6886 -0.2990 0.0522
H 4.7142 1.2858 -1.6681
H 4.4041 -0.2673 -0.9010
H 3.5916 0.1438 -2.4210
H 3.1703 1.5963 0.2373
H 2.3659 1.9731 -1.2918
H 0.9446 -2.3919 -0.2872
H 1.1452 2.5573 0.7302
H 0.7398 1.2443 1.8252
H -0.8960 3.0940 2.0353
H -1.2409 3.0249 0.3172
H -2.9995 1.8019 1.5501
H -1.7888 0.8085 2.3442
H -2.3243 0.8932 -0.6535
H -4.0951 -0.2546 0.6078
H -2.9004 -1.2311 1.4462
H -3.4143 -1.2547 -1.5648
H -3.8436 -2.5352 -0.4366
H -1.4799 -2.9042 0.1141
H -1.6877 -3.0280 -1.6278
H -0.7801 -0.9013 -1.8937
H -0.4150 -0.7844 0.9976

Rotational constants (GHz): 0.484, 0.312, 0.255

FC(F)(F)/C=C\C[SiH3], C4H7F3Si:

15
C4H7F3Si
F 0.7166 -0.5018 -2.5547
C 1.4735 -0.1851 -1.4913
F 2.7497 -0.3019 -1.8717
F 1.2521 1.1162 -1.2463
C 1.1913 -1.0516 -0.3078
C 0.0367 -1.0338 0.3609
C -1.1409 -0.1564 0.1071
Si -1.2386 1.2336 1.3756
H 1.9934 -1.7171 -0.0284
H -0.0495 -1.7096 1.2038
H -2.0580 -0.7425 0.1971
H -1.1223 0.2788 -0.8908
H -1.1960 0.6501 2.7316
H -0.1008 2.1536 1.2086
H -2.5072 1.9676 1.2062

Rotational constants (GHz): 3.382, 0.897, 0.853

C=CCOC(=O)/C=C\[Si](C)(C)C, C9H16O2Si:

28
C9H16O2Si
C -2.7795 0.9799 4.0832
C -2.2743 0.4931 2.9520
C -1.6123 -0.8422 2.8763
O -0.2205 -0.7244 2.5129
C 0.0168 -0.5245 1.2066
O -0.8562 -0.4392 0.3733
C 1.4666 -0.4291 0.9396
C 1.9567 -0.2092 -0.2892
Si 1.0734 0.0408 -1.9407
C 0.1334 -1.4828 -2.4608
C 0.0063 1.5698 -1.9287
C 2.4738 0.3082 -3.1549
H -2.7171 0.4243 5.0097
H -3.2734 1.9400 4.1123
H -2.3400 1.0529 2.0281
H -1.6030 -1.3251 3.8494
H -2.1036 -1.4832 2.1460
H 2.1078 -0.5484 1.8035
H 3.0431 -0.1659 -0.3391
H -0.2410 -1.3568 -3.4786
H -0.7113 -1.6701 -1.8018
H 0.7823 -2.3597 -2.4533
H -0.3834 1.7560 -2.9313
H 0.5858 2.4448 -1.6310
H -0.8339 1.4608 -1.2467
H 3.1309 -0.5623 -3.1957
H 2.0908 0.4807 -4.1618
H 3.0815 1.1717 -2.8790

Rotational constants (GHz): 1.783, 0.358, 0.342

c1c(CN[C@H]2CCN2)nnc2c1CCNC2, C11H17N5:

33
C11H17N5
C 1.1597 -0.3484 -0.4306
C 0.6329 0.9228 -0.6685
C 1.1507 2.1264 0.0688
N 1.0767 1.9107 1.5138
C -0.2758 1.9244 1.9914
C -0.4894 1.9169 3.5081
C -1.6211 2.9263 3.2458
N -1.0120 3.2154 1.9250
N -0.3543 1.1400 -1.5341
N -0.8623 0.1159 -2.2214
C -0.3897 -1.1112 -2.0355
C 0.6422 -1.4130 -1.1323
C 1.1253 -2.8267 -0.9581
C 0.6699 -3.7032 -2.1132
N -0.7594 -3.4947 -2.3024
C -1.0164 -2.1840 -2.8828
H 1.9481 -0.4725 0.3005
H 0.5806 2.9982 -0.2655
H 2.1975 2.2866 -0.1925
H 1.5794 2.6567 1.9794
H -0.8205 1.1132 1.4987
H -0.7411 0.9699 3.9744
H 0.3548 2.3725 4.0226
H -1.6960 3.7890 3.9040
H -2.5938 2.4337 3.1816
H -1.6655 3.3004 1.1569
H 0.7127 -3.2251 -0.0295
H 2.2124 -2.8349 -0.8667
H 0.8498 -4.7515 -1.8822
H 1.2473 -3.4527 -3.0162
H -1.1430 -4.2106 -2.9027
H -2.0877 -2.0027 -2.9354
H -0.6120 -2.0880 -3.9015

Rotational constants (GHz): 1.200, 0.250, 0.244

C#CCC1=C[C@H]1C(C)(C)C, C10H14:

24
C10H14
C -2.6741 -1.0050 3.6903
C -1.7444 -1.1513 2.9387
C -0.6288 -1.3189 2.0092
C -0.9177 -0.7693 0.6638
C -1.7211 -0.1707 -0.1569
C -0.3806 -0.5714 -0.7220
C 0.7198 0.4331 -1.0482
C 2.0712 -0.2551 -0.8591
C 0.6393 1.6580 -0.1463
C 0.5684 0.8618 -2.5067
H -3.4913 -0.8797 4.3559
H 0.2626 -0.8327 2.4122
H -0.3794 -2.3781 1.9158
H -2.6737 0.2873 -0.3478
H -0.3472 -1.4405 -1.3829
H 2.1417 -1.1489 -1.4813
H 2.8907 0.4114 -1.1324
H 2.2104 -0.5562 0.1807
H -0.3147 2.1732 -0.2638
H 1.4382 2.3577 -0.3945
H 0.7418 1.3868 0.9058
H 0.6091 -0.0032 -3.1707
H 1.3668 1.5472 -2.7959
H -0.3869 1.3643 -2.6642

Rotational constants (GHz): 3.047, 0.656, 0.630